Computed positions (Å), relaxed positions (Å), forces (kJ/mol/Å, ±0.9) and work on the way back, half of force times distance (kJ/mol), distorted molecules. Atoms in the order of the SMILES, hydrogens last

# CC(C)[C@@](N)(C#N)C[C@@H]1CO1

atom	x (Å)	y (Å)	z (Å)	x0 (Å)	y0 (Å)	z0 (Å)	Fx (kJ/mol/Å)	Fy (kJ/mol/Å)	Fz (kJ/mol/Å)	work (kJ/mol)
C1	-2.408	-1.133	0.679	-2.411	-1.114	0.644	-118.0	13.8	-146.8	2.9
C2	-0.952	-1.279	0.439	-0.910	-1.250	0.406	135.7	33.9	-107.0	5.1
C3	-0.671	-2.041	-0.905	-0.649	-2.066	-0.854	216.1	-2.2	370.3	11.8
C4	-0.245	0.104	0.390	-0.219	0.134	0.358	56.5	86.3	-165.6	4.7
N5	-0.831	0.962	-0.699	-0.801	0.951	-0.702	209.1	-17.7	0.8	3.2
C6	-0.354	0.722	1.682	-0.401	0.766	1.693	-109.4	144.8	269.1	7.2
N7	-0.553	1.232	2.721	-0.548	1.275	2.722	47.2	-73.9	-147.1	-1.5
C8	1.263	-0.030	0.124	1.287	-0.006	0.104	6.8	165.6	-143.6	3.5
C9	2.125	1.252	0.224	2.038	1.292	0.199	-166.2	-131.0	-284.5	8.2
C10	2.270	2.058	-0.994	2.353	2.080	-0.996	251.3	233.5	345.6	12.7
O11	3.389	1.265	-0.406	3.348	1.273	-0.365	-78.6	31.5	4.9	1.8
H12	-2.882	-2.103	0.830	-2.848	-2.096	0.819	-1.2	8.8	-1.9	0.0
H13	-2.869	-0.657	-0.220	-2.908	-0.694	-0.232	9.5	-48.5	50.8	0.4
H14	-2.646	-0.493	1.494	-2.632	-0.489	1.509	-9.1	39.6	89.5	0.7
H15	-0.512	-1.773	1.314	-0.476	-1.770	1.264	13.9	-28.0	-35.1	1.1
H16	-0.934	-1.530	-1.735	-0.946	-1.506	-1.739	-89.8	185.2	-233.6	3.2
H17	-1.209	-2.914	-0.844	-1.234	-2.985	-0.818	-119.2	-208.6	-7.8	8.8
H18	0.391	-2.311	-0.966	0.397	-2.348	-0.957	-29.9	3.7	-4.9	-0.2
H19	-1.750	1.190	-0.482	-1.769	1.162	-0.497	-199.6	28.3	46.6	1.2
H20	-0.369	1.883	-0.817	-0.314	1.836	-0.766	0.1	-106.4	39.9	3.5
H21	1.643	-0.663	0.831	1.702	-0.711	0.826	94.3	-197.8	170.1	7.1
H22	1.397	-0.450	-0.862	1.429	-0.414	-0.895	12.7	-7.8	-17.7	0.4
H23	2.012	1.774	1.097	1.979	1.814	1.149	16.6	113.6	219.7	7.7
H24	2.053	1.718	-1.907	2.022	1.718	-1.962	-121.0	-130.3	-308.8	10.4
H25	2.448	3.171	-0.911	2.510	3.147	-0.909	-27.9	-136.2	-2.9	0.8

Sum of the work: 104.6 kJ/mol. Energy above the relaxed shape: 102.0 kJ/mol

# Nc1ccc(COC(=S)CCCO)cc1

atom	x (Å)	y (Å)	z (Å)	x0 (Å)	y0 (Å)	z0 (Å)	Fx (kJ/mol/Å)	Fy (kJ/mol/Å)	Fz (kJ/mol/Å)	work (kJ/mol)
N1	-0.186	2.183	-3.749	-0.163	2.161	-3.779	209.5	149.8	-124.8	2.6
C2	0.310	1.255	-2.844	0.300	1.232	-2.850	-50.0	-252.3	100.5	2.8
C3	1.439	1.525	-1.974	1.400	1.523	-2.040	-253.7	-109.2	-161.4	10.4
C4	1.833	0.620	-1.034	1.818	0.623	-1.071	-112.6	-142.8	-7.5	0.8
C5	1.105	-0.651	-0.881	1.160	-0.592	-0.891	452.5	343.1	181.7	21.7
C6	1.565	-1.574	0.208	1.581	-1.560	0.167	157.6	31.0	-142.5	4.4
O7	0.627	-1.591	1.210	0.620	-1.575	1.259	-116.6	-1.6	234.8	6.1
C8	0.792	-0.753	2.247	0.753	-0.711	2.269	-292.2	-60.0	124.3	5.8
S9	1.929	0.346	2.416	1.988	0.334	2.489	111.1	81.7	30.3	3.9
C10	-0.486	-0.848	3.223	-0.446	-0.791	3.169	295.0	478.5	-40.3	20.6
C11	-1.526	0.311	2.752	-1.491	0.268	2.791	339.9	-237.2	-103.2	9.0
C12	-1.866	0.280	1.295	-1.889	0.230	1.323	40.4	-194.3	68.8	5.4
O13	-2.263	-1.028	0.940	-2.359	-1.047	0.917	-530.0	287.6	50.6	22.1
C14	0.070	-0.826	-1.667	0.066	-0.881	-1.708	-389.9	-350.8	-230.8	15.2
C15	-0.394	-0.041	-2.711	-0.367	0.016	-2.670	258.9	398.3	57.6	16.0
H16	0.593	2.795	-4.177	0.530	2.810	-4.109	-170.1	-120.7	103.6	8.0
H17	-0.641	1.715	-4.517	-0.699	1.769	-4.534	-20.9	7.8	-5.3	0.9
H18	1.916	2.446	-2.092	1.922	2.463	-2.166	75.5	125.0	-6.1	1.5
H19	2.653	0.954	-0.435	2.661	0.867	-0.440	34.4	-53.8	53.8	2.3
H20	1.592	-2.592	-0.127	1.561	-2.584	-0.197	22.3	-53.1	-35.2	0.7
H21	2.572	-1.266	0.603	2.562	-1.322	0.570	-95.9	-29.2	-43.8	2.0
H22	-0.143	-0.675	4.309	-0.124	-0.633	4.195	-57.4	-23.3	-175.9	9.0
H23	-0.914	-1.738	3.085	-0.883	-1.786	3.084	-162.4	-343.5	-30.2	5.7
H24	-2.300	0.158	3.368	-2.374	0.106	3.410	-318.2	-37.4	184.9	16.6
H25	-1.097	1.216	2.963	-1.094	1.258	3.022	110.2	226.2	71.3	7.0
H26	-1.041	0.565	0.684	-1.051	0.546	0.692	63.1	55.0	-43.9	-1.0
H27	-2.703	0.885	1.123	-2.708	0.926	1.147	-102.7	104.0	-41.9	1.9
H28	-1.574	-1.543	0.794	-1.586	-1.611	0.830	477.2	-319.7	-92.2	6.3
H29	-0.487	-1.799	-1.605	-0.460	-1.819	-1.589	52.8	74.1	27.7	0.2
H30	-1.235	-0.242	-3.339	-1.222	-0.221	-3.288	-27.8	-33.1	-4.8	-0.7

Sum of the work: 207.4 kJ/mol. Energy above the relaxed shape: 205.8 kJ/mol